Computed conformers (isolated molecules, atoms numbered as in the SMILES, hydrogens last, ±0.004 eV):

C=C/C=C\[C@H](O)CF:

{"conformer": "1", "shape": "C1-C2-C3-C4 -177°; C3-C4-C5-O6 -154°; C4-C5-O6-H15 -173°; C4-C5-C7-F8 177°", "energy_above_the_lowest_ev": 0.000}
{"conformer": "2", "shape": "C1-C2-C3-C4 -178°; C3-C4-C5-O6 -68°; C4-C5-O6-H15 -56°; C4-C5-C7-F8 61°", "energy_above_the_lowest_ev": 0.065}
{"conformer": "3", "shape": "C1-C2-C3-C4 -179°; C3-C4-C5-O6 -122°; C4-C5-O6-H15 -67°; C4-C5-C7-F8 62°", "energy_above_the_lowest_ev": 0.066}
{"conformer": "4", "shape": "C1-C2-C3-C4 179°; C3-C4-C5-O6 -124°; C4-C5-O6-H15 48°; C4-C5-C7-F8 -68°", "energy_above_the_lowest_ev": 0.072}
{"conformer": "5", "shape": "C1-C2-C3-C4 -40°; C3-C4-C5-O6 -137°; C4-C5-O6-H15 -172°; C4-C5-C7-F8 176°", "energy_above_the_lowest_ev": 0.119}

C=CC[C@H]1CC[C@@H](C=O)C1=O:

{"conformer": "1", "shape": "C1-C2-C3-C4 -117°; C2-C3-C4-C5 65°; C6-C7-C8-O9 -3°", "energy_above_the_lowest_ev": 0.000}
{"conformer": "2", "shape": "C1-C2-C3-C4 -102°; C2-C3-C4-C5 -54°; C6-C7-C8-O9 -5°", "energy_above_the_lowest_ev": 0.015}
{"conformer": "3", "shape": "C1-C2-C3-C4 116°; C2-C3-C4-C5 63°; C6-C7-C8-O9 -3°", "energy_above_the_lowest_ev": 0.015}
{"conformer": "4", "shape": "C1-C2-C3-C4 5°; C2-C3-C4-C5 73°; C6-C7-C8-O9 -3°", "energy_above_the_lowest_ev": 0.028}
{"conformer": "5", "shape": "C1-C2-C3-C4 116°; C2-C3-C4-C5 -54°; C6-C7-C8-O9 -3°", "energy_above_the_lowest_ev": 0.067}

COC(=C=O)CP(C)C:

{"conformer": "1", "shape": "C1-O2-C3-C4 -98°; O2-C3-C6-P7 80°; C3-C6-P7-C8 -42°", "energy_above_the_lowest_ev": 0.000}
{"conformer": "2", "shape": "C1-O2-C3-C4 116°; O2-C3-C6-P7 -42°; C3-C6-P7-C8 -60°", "energy_above_the_lowest_ev": 0.006}
{"conformer": "3", "shape": "C1-O2-C3-C4 -4°; O2-C3-C6-P7 -83°; C3-C6-P7-C8 39°", "energy_above_the_lowest_ev": 0.011}
{"conformer": "4", "shape": "C1-O2-C3-C4 -2°; O2-C3-C6-P7 63°; C3-C6-P7-C8 -82°", "energy_above_the_lowest_ev": 0.026}
{"conformer": "5", "shape": "C1-O2-C3-C4 -6°; O2-C3-C6-P7 -74°; C3-C6-P7-C8 -178°", "energy_above_the_lowest_ev": 0.033}